# Calculated bond dissociation enthalpy by substituent (isolated molecules, 298.15 K, machine-learned potential, ±0.6 kcal/mol)

{"substituent": "H", "molecule": "2-cyclopropylpyridine, c1ccc(C2CC2)nc1", "product": "[c]1ccnc(C2CC2)c1 + [H]", "bond_dissociation_enthalpy_kcal_per_mol": 110.1}
{"substituent": "hydroxy", "molecule": "Oc1cccc(C2CC2)n1", "product": "Oc1c[c]cc(C2CC2)n1 + [H]", "bond_dissociation_enthalpy_kcal_per_mol": 110.7}
{"substituent": "dimethylamino", "molecule": "CN(C)c1cccc(C2CC2)n1", "product": "CN(C)c1c[c]cc(C2CC2)n1 + [H]", "bond_dissociation_enthalpy_kcal_per_mol": 111.6}
{"substituent": "ethyl", "molecule": "CCc1cccc(C2CC2)n1", "product": "CCc1c[c]cc(C2CC2)n1 + [H]", "bond_dissociation_enthalpy_kcal_per_mol": 111.7}
{"substituent": "aminomethyl", "molecule": "NCc1cccc(C2CC2)n1", "product": "NCc1c[c]cc(C2CC2)n1 + [H]", "bond_dissociation_enthalpy_kcal_per_mol": 111.7}
{"substituent": "phenyl", "molecule": "c1ccc(-c2cccc(C3CC3)n2)cc1", "product": "[c]1cc(-c2ccccc2)nc(C2CC2)c1 + [H]", "bond_dissociation_enthalpy_kcal_per_mol": 111.9}
{"substituent": "vinyl", "molecule": "C=Cc1cccc(C2CC2)n1", "product": "C=Cc1c[c]cc(C2CC2)n1 + [H]", "bond_dissociation_enthalpy_kcal_per_mol": 111.9}
{"substituent": "methylthio", "molecule": "CSc1cccc(C2CC2)n1", "product": "CSc1c[c]cc(C2CC2)n1 + [H]", "bond_dissociation_enthalpy_kcal_per_mol": 112.0}
{"substituent": "acetyl", "molecule": "CC(=O)c1cccc(C2CC2)n1", "product": "CC(=O)c1c[c]cc(C2CC2)n1 + [H]", "bond_dissociation_enthalpy_kcal_per_mol": 112.0}
{"substituent": "ethynyl", "molecule": "C#Cc1cccc(C2CC2)n1", "product": "C#Cc1c[c]cc(C2CC2)n1 + [H]", "bond_dissociation_enthalpy_kcal_per_mol": 112.2}
{"substituent": "carbamoyl", "molecule": "NC(=O)c1cccc(C2CC2)n1", "product": "NC(=O)c1c[c]cc(C2CC2)n1 + [H]", "bond_dissociation_enthalpy_kcal_per_mol": 112.2}
{"substituent": "acetamido", "molecule": "CC(=O)Nc1cccc(C2CC2)n1", "product": "CC(=O)Nc1c[c]cc(C2CC2)n1 + [H]", "bond_dissociation_enthalpy_kcal_per_mol": 112.2}
{"substituent": "methoxycarbonyl", "molecule": "COC(=O)c1cccc(C2CC2)n1", "product": "COC(=O)c1c[c]cc(C2CC2)n1 + [H]", "bond_dissociation_enthalpy_kcal_per_mol": 112.2}
{"substituent": "chloro", "molecule": "Clc1cccc(C2CC2)n1", "product": "Clc1c[c]cc(C2CC2)n1 + [H]", "bond_dissociation_enthalpy_kcal_per_mol": 112.4}
{"substituent": "methylsulfonyl", "molecule": "CS(=O)(=O)c1cccc(C2CC2)n1", "product": "CS(=O)(=O)c1c[c]cc(C2CC2)n1 + [H]", "bond_dissociation_enthalpy_kcal_per_mol": 112.4}
{"substituent": "acetoxy", "molecule": "CC(=O)Oc1cccc(C2CC2)n1", "product": "CC(=O)Oc1c[c]cc(C2CC2)n1 + [H]", "bond_dissociation_enthalpy_kcal_per_mol": 112.5}
{"substituent": "trifluoromethyl", "molecule": "FC(F)(F)c1cccc(C2CC2)n1", "product": "FC(F)(F)c1c[c]cc(C2CC2)n1 + [H]", "bond_dissociation_enthalpy_kcal_per_mol": 112.6}
{"substituent": "carboxy", "molecule": "O=C(O)c1cccc(C2CC2)n1", "product": "O=C(O)c1c[c]cc(C2CC2)n1 + [H]", "bond_dissociation_enthalpy_kcal_per_mol": 112.6}
{"substituent": "cyano", "molecule": "N#Cc1cccc(C2CC2)n1", "product": "N#Cc1c[c]cc(C2CC2)n1 + [H]", "bond_dissociation_enthalpy_kcal_per_mol": 112.7}
{"substituent": "nitro", "molecule": "O=[N+]([O-])c1cccc(C2CC2)n1", "product": "O=[N+]([O-])c1c[c]cc(C2CC2)n1 + [H]", "bond_dissociation_enthalpy_kcal_per_mol": 113.0}